## Deprotonation enthalpies (calculated, gas phase, 298.15 K, ±3 kJ/mol)

### CN(C)CC(=O)N=Cc1ccc(Cl)cc1

ion formed                      atom  deprotonation enthalpy (kJ/mol)
CN(C)[CH-]C(=O)N=Cc1ccc(Cl)cc1  C     1465

### CCc1ccc2cc(OC(C)=O)oc2c1

ion formed                     atom  deprotonation enthalpy (kJ/mol)
[CH2-]C(=O)Oc1cc2ccc(CC)cc2o1  C     1483

### CS(=O)(=O)CC(O)CC(=O)O

ion formed                   atom  deprotonation enthalpy (kJ/mol)
CS(=O)(=O)CC(O)CC(=O)[O-]    O     1362
CS(=O)(=O)CC(O)[CH-]C(=O)O   C     1456
CS(=O)(=O)[CH-]C(O)CC(=O)O   C     1462
[CH2-]S(=O)(=O)CC(O)CC(=O)O  C     1466